# Geometry (computed, isolated molecules, Å, at the energy minimum)

## C#COc1cc(C#C)c(Cl)c2nc(C=C)c(C#C)nc12, C16H7ClN2O

Rotational constants (GHz): 0.400, 0.269, 0.161

27
C16H7ClN2O
C 1.143 -0.640 1.487
C -0.816 4.885 1.738
H -1.036 -2.755 -3.365
H 0.590 2.542 2.540
N 0.329 -1.713 -0.497
C 0.529 1.673 1.903
C 0.396 -0.610 0.277
H 0.054 -4.859 -2.789
C -0.365 -1.650 -1.613
H 3.124 0.551 5.444
C -0.187 1.714 0.745
N -0.980 0.653 -1.249
H -0.816 5.773 2.317
C 1.210 0.483 2.286
C -1.767 -0.358 -3.217
H 0.725 -4.089 -1.237
C -0.828 3.888 1.068
C 1.952 0.489 3.503
C -0.454 -2.846 -2.459
H -2.926 -0.245 -5.163
Cl 1.955 -2.081 1.932
C -1.026 -0.433 -1.993
C -2.381 -0.307 -4.254
O -0.871 2.828 0.307
C -0.272 0.578 -0.103
C 0.143 -3.999 -2.143
C 2.572 0.529 4.537

## C#COc1cc(Cl)c(C(=O)OCS(N)(=O)=O)c(C(N)=O)c1C, C12H11ClN2O6S

Rotational constants (GHz): 0.502, 0.147, 0.120

33
C12H11ClN2O6S
O 2.300 -1.310 -3.209
H -3.856 -0.816 0.310
S 3.352 -1.451 -2.252
O 0.201 -2.140 -0.708
C -1.209 1.608 2.212
N -0.520 -0.678 -2.279
C 0.108 1.277 1.908
C -3.147 -0.374 -0.387
C -3.847 2.109 2.696
O -3.554 1.333 1.686
H 1.960 -2.687 -1.026
C 3.364 0.045 -1.262
C -1.983 0.209 0.360
C 1.814 0.070 0.521
N 2.943 -2.673 -1.290
Cl 1.357 1.991 2.857
H -1.434 2.272 3.032
O 2.616 -0.394 1.278
C -0.653 -0.082 0.075
H 3.604 -2.872 -0.554
H -3.680 0.402 -0.937
C -0.287 -1.059 -1.008
H 4.071 -0.086 -0.447
C -4.166 2.816 3.613
C -2.215 1.067 1.440
H -2.825 -1.135 -1.090
H 3.674 0.844 -1.931
H -0.691 0.295 -2.459
C 0.402 0.432 0.847
H -0.017 -1.192 -2.988
H -4.461 3.435 4.421
O 2.067 0.360 -0.783
O 4.711 -1.615 -2.644